Distorted molecules: calculated positions (Å), displacements from the relaxed shape (Å), forces (kcal/mol/Å, ±0.2) and work on the way back, half of force times distance (kcal/mol); atoms in the order of the SMILES, hydrogens last

C=CC[C@@H](O)/C=C/C(C)=O

atom x y z dx dy dz Fx Fy Fz work
C1 -1.189 2.492 -1.798 0.030 -0.036 -0.011 -73.0 70.8 -20.3 2.3
C2 -0.383 1.539 -1.536 -0.037 -0.025 -0.043 94.2 5.0 56.2 3.0
C3 0.873 1.812 -0.617 0.020 0.046 0.003 -80.1 -138.1 -16.0 4.0
C4 0.550 1.113 0.796 -0.099 -0.020 0.030 100.0 30.7 -38.8 5.8
O5 -0.437 1.788 1.403 0.011 0.074 -0.029 -54.9 7.2 15.8 0.3
C6 0.505 -0.371 0.717 -0.044 -0.008 0.053 73.2 48.5 -46.9 3.0
C7 -0.482 -1.046 1.157 -0.005 0.044 0.041 -58.6 -93.1 35.9 1.2
C8 -0.558 -2.546 1.081 0.015 0.014 0.095 53.7 -24.1 -76.4 3.4
C9 0.618 -3.413 0.294 0.062 -0.094 -0.038 -4.9 214.0 23.8 10.7
O10 -1.519 -3.192 1.348 0.042 -0.053 -0.049 -43.4 -3.9 31.2 1.6
H11 -1.060 3.494 -1.393 0.012 -0.048 0.043 3.6 -2.7 -4.2 0.0
H12 -2.092 2.363 -2.401 -0.004 0.029 -0.002 6.7 -1.7 4.2 0.0
H13 -0.582 0.586 -1.866 -0.057 0.026 -0.004 -2.0 -49.0 -16.3 0.5
H14 0.987 2.786 -0.463 -0.051 -0.045 0.018 15.1 91.8 12.6 2.3
H15 1.708 1.306 -1.044 -0.032 -0.020 0.037 19.9 -0.5 -7.0 0.4
H16 1.506 1.403 1.317 -0.018 0.032 -0.058 -18.6 -13.3 2.8 0.1
H17 -1.195 1.769 0.795 -0.024 -0.009 -0.003 2.8 3.9 9.0 0.1
H18 1.377 -0.827 0.168 -0.012 0.024 -0.011 -23.5 8.4 19.1 -0.1
H19 -1.352 -0.680 1.652 -0.041 -0.066 0.038 -7.5 18.1 5.9 0.3
H20 1.451 -3.052 0.856 -0.053 0.062 0.027 29.8 -10.2 -2.1 1.1
H21 0.650 -3.059 -0.723 -0.005 -0.039 -0.012 3.2 -0.9 -7.2 -0.1
H22 0.399 -4.324 0.403 0.062 0.057 0.019 -35.5 -161.0 18.7 5.5

Sum of the work: 45.6 kcal/mol. Energy above the relaxed shape: 44.7 kcal/mol

CC(C)[C@@H](O)Cl

atom x y z dx dy dz Fx Fy Fz work
C1 -1.061 -0.396 1.354 0.019 0.036 0.204 -6.6 -154.6 -271.2 30.5
C2 -0.318 0.243 -0.001 0.030 -0.063 -0.039 -71.3 202.8 302.4 13.4
C3 0.712 1.170 0.630 -0.088 0.022 0.053 114.2 -10.7 -103.4 7.9
C4 0.143 -0.472 -0.908 0.045 0.178 0.144 71.5 -250.6 -296.2 42.0
O5 0.683 0.222 -2.098 0.054 0.142 0.005 -22.3 25.1 95.6 -1.4
Cl6 1.330 -1.941 -0.342 0.000 -0.104 0.091 -11.7 33.6 -7.2 2.1
H7 -1.379 0.352 1.816 0.110 0.070 -0.048 -60.3 131.3 107.6 1.3
H8 -2.013 -0.964 0.565 -0.108 0.065 -0.195 48.6 32.5 72.4 8.6
H9 -0.456 -1.203 1.615 -0.054 -0.107 -0.068 17.8 -17.7 33.5 0.7
H10 -0.983 0.932 -0.461 0.073 -0.034 0.011 -25.5 9.5 -9.8 1.1
H11 1.564 0.683 1.152 0.046 0.161 0.049 -20.1 -2.1 -4.1 0.7
H12 1.313 1.811 -0.241 -0.004 0.142 -0.016 -33.3 -39.8 41.9 3.1
H13 0.369 1.925 1.174 -0.047 0.038 -0.105 -46.0 63.0 60.8 0.9
H14 -0.691 -1.176 -1.325 0.033 0.113 0.048 33.0 21.8 13.1 -2.1
H15 0.906 -0.421 -2.716 0.013 0.107 0.081 12.1 -44.0 -35.3 3.7

Sum of the work: 112.5 kcal/mol. Energy above the relaxed shape: 109.8 kcal/mol

NC(=O)[C@@H]1CC[C@H](C=O)C1

atom x y z dx dy dz Fx Fy Fz work
N1 -0.188 -2.415 -0.490 -0.037 -0.013 -0.008 5.8 29.6 13.8 0.4
C2 -0.240 -2.016 0.819 -0.032 -0.011 0.005 11.4 26.1 -36.0 0.4
O3 -0.506 -2.750 1.723 -0.047 0.023 -0.003 -10.0 -33.7 28.7 0.2
C4 0.014 -0.561 1.090 -0.013 -0.036 0.030 29.7 31.3 -44.3 1.4
C5 -1.150 0.322 0.667 0.034 -0.009 0.029 -46.1 -17.7 -30.1 1.1
C6 -0.606 1.671 0.306 -0.025 -0.027 -0.021 50.5 11.8 63.3 1.5
C7 0.723 1.337 -0.405 0.000 0.002 0.009 -18.8 -11.0 -19.5 0.1
C8 0.367 1.064 -1.837 -0.003 0.000 0.011 -3.1 12.6 -16.6 0.1
O9 0.256 -0.040 -2.318 -0.004 -0.003 0.023 -1.4 -0.5 -3.5 0.0
C10 1.281 0.131 0.289 0.037 0.033 -0.038 -23.7 -59.8 8.6 1.6
H11 -0.369 -3.365 -0.633 -0.005 -0.004 0.051 -5.6 -27.9 -10.5 0.2
H12 0.019 -1.786 -1.259 -0.001 -0.033 -0.026 -1.9 -4.8 7.8 0.0
H13 0.195 -0.466 2.128 0.030 -0.028 -0.008 2.8 0.6 23.0 0.1
H14 -1.951 0.378 1.418 -0.003 0.012 0.008 6.9 -1.5 -4.0 0.0
H15 -1.645 -0.096 -0.279 -0.006 -0.009 -0.017 14.8 6.4 28.8 0.3
H16 -0.326 2.220 1.279 0.002 -0.002 0.030 -9.3 -14.3 -30.5 0.5
H17 -1.235 2.315 -0.234 0.007 -0.028 0.018 -22.5 16.3 -18.8 0.5
H18 1.396 2.151 -0.444 -0.030 -0.020 -0.040 15.9 24.3 5.6 0.6
H19 0.163 1.982 -2.485 0.006 0.023 -0.026 3.2 -18.1 14.8 0.4
H20 2.024 0.367 1.019 0.025 -0.026 -0.034 10.1 7.6 9.0 0.1
H21 1.724 -0.647 -0.391 0.012 -0.044 -0.030 -8.8 22.7 10.4 0.7

Sum of the work: 10.2 kcal/mol. Energy above the relaxed shape: 10.4 kcal/mol

C1=C(Oc2ccccc2)[C@@H]([C@@H]2CO2)CC1

atom x y z dx dy dz Fx Fy Fz work
C1 -0.760 1.928 1.940 0.100 0.142 -0.028 -48.0 -147.9 -86.6 11.7
C2 -0.359 0.692 1.181 0.077 -0.069 -0.048 -107.0 151.1 59.0 10.7
O3 0.720 0.023 1.431 0.007 -0.028 -0.043 -33.3 -8.9 126.1 2.7
C4 1.515 -0.286 0.512 -0.006 -0.072 0.118 12.2 159.9 -170.7 15.9
C5 1.674 0.848 -0.572 -0.023 0.149 0.067 135.5 -215.6 -47.2 19.2
C6 2.532 0.386 -1.801 0.003 0.019 -0.098 -110.5 2.0 188.9 9.4
C7 3.066 -0.871 -1.719 -0.122 -0.015 0.012 128.2 6.0 -149.0 8.8
C8 3.016 -1.770 -0.797 -0.007 -0.022 -0.123 -102.8 -33.8 158.5 9.0
C9 2.005 -1.447 0.347 -0.184 -0.015 -0.043 137.7 -128.7 -47.2 10.7
C10 -1.464 0.362 0.101 -0.065 -0.013 -0.027 54.1 27.3 45.3 2.5
C11 -1.568 -1.064 -0.015 0.032 0.042 -0.015 -70.0 -49.6 72.2 2.7
C12 -1.032 -1.904 -1.032 -0.128 -0.005 -0.023 199.4 -8.5 -1.6 12.7
O13 -2.249 -1.577 -1.207 0.028 -0.041 -0.023 -127.3 27.1 -13.6 2.2
C14 -2.674 1.152 0.615 -0.002 0.030 0.045 -11.4 -40.5 -86.0 2.5
C15 -2.277 2.169 1.527 -0.078 -0.100 0.040 108.0 133.9 2.3 10.9
H16 -0.372 2.312 2.822 -0.074 0.087 0.042 24.9 14.2 27.6 -0.3
H17 1.014 1.561 -0.611 -0.178 -0.093 -0.007 -68.8 99.3 -0.8 -1.5
H18 2.699 1.127 -2.425 0.038 0.055 0.087 22.8 62.8 -81.2 1.4
H19 3.936 -1.161 -2.542 0.107 -0.052 0.021 -54.8 22.8 36.0 3.1
H20 3.475 -2.735 -0.609 -0.062 -0.036 0.075 7.2 8.6 -21.9 1.2
H21 2.079 -2.110 1.187 0.042 0.006 -0.025 -15.2 -12.4 4.1 0.4
H22 -1.076 0.673 -0.824 -0.028 -0.072 0.015 5.6 22.3 -34.6 1.1
H23 -1.964 -1.596 0.961 -0.030 0.013 0.058 18.9 21.5 -46.0 1.5
H24 -0.714 -2.868 -0.618 0.015 0.085 0.214 -7.3 -6.2 -19.3 2.4
H25 -0.194 -1.357 -1.655 0.015 0.049 0.023 -35.8 -31.4 15.4 0.9
H26 -3.205 1.532 -0.295 0.060 0.071 -0.019 2.2 -6.3 21.8 0.4
H27 -3.278 0.424 1.073 0.010 -0.010 -0.078 -25.9 -19.1 16.4 0.7
H28 -2.958 2.446 2.317 -0.059 -0.007 0.017 -0.3 -3.1 6.0 -0.1
H29 -1.986 3.211 0.931 0.109 0.003 -0.006 -38.4 -46.6 26.1 2.2

Sum of the work: 145.0 kcal/mol. Energy above the relaxed shape: 153.8 kcal/mol